Computed molecules in contact (gas phase, best geometry found, against the relaxed molecules far apart, machine-learned potential, ±0.1 kcal/mol)

| pair | energy gained on contact (kcal/mol) |
| --- | --- |
| CC[C@@H](S)Br with C (methane) | 1.6 |